Geometry and vibrations of Cc1cccc([C@@H](C)[C@@H]2CO[C@H]3COCC[C@@H]3C2)c1, C17H24O2, computed (isolated molecules, Å, at the energy minimum)

Vibrational wavenumbers, cm⁻¹: 18, 26, 36, 46, 77, 142, 159, 161, 199, 213, 228, 246, 260, 290, 334, 344, 354, 372, 389, 420, 446, 449, 479, 491, 528, 531, 580, 604, 609, 640, 720, 739, 799, 811, 868, 885, 897, 905, 910, 918, 934, 952, 974, 991, 1010, 1015, 1018, 1032, 1039, 1055, 1064, 1074, 1106, 1110, 1119, 1139, 1146, 1151, 1168, 1177, 1187, 1191, 1203, 1211, 1229, 1248, 1269, 1277, 1297, 1308, 1310, 1331, 1336, 1343, 1346, 1353, 1364, 1378, 1380, 1389, 1405, 1411, 1413, 1417, 1422, 1427, 1464, 1482, 1491, 1497, 1500, 1503, 1504, 1506, 1512, 1513, 1529, 1637, 1655, 2955, 2960, 2982, 2992, 2996, 3003, 3007, 3022, 3029, 3036, 3038, 3072, 3079, 3105, 3110, 3110, 3115, 3120, 3126, 3126, 3155, 3169, 3176, 3196
Zero-point energy: 239.2 kcal/mol
Entropy at 298.15 K (vibrations below 60 cm^-1 counted as 60): 559.6 J/(mol K)
Rotational constants (GHz): 0.686, 0.191, 0.171

43
C17H24O2
H -1.8960 -3.7555 -3.6438
C -1.0145 -2.1994 -1.2397
C -3.3924 -2.5026 -1.2674
C 0.2503 -1.7184 0.8960
H -4.3087 -2.6972 -1.8095
H 1.0172 2.0218 -0.8393
O 1.8448 4.5926 0.9387
H -0.4135 0.8361 1.5746
H 1.5698 -3.0363 -0.2184
O 2.7984 1.0985 0.8436
H -1.3555 -2.1032 -3.9111
H -0.5412 3.3803 1.4043
H 1.0046 4.5716 -0.9439
H -4.3715 -2.3344 0.6325
C 0.6945 4.5598 0.1093
C 0.6803 2.0731 0.2038
C 1.1909 -2.9222 0.7983
C -1.0307 -1.9900 0.1402
H -0.9093 0.6380 -0.1004
C 2.1861 -0.1248 1.2155
H -1.0181 3.3180 -0.2924
H 1.6366 2.2278 2.1174
H -0.0203 -1.5832 1.9488
H 2.9398 -0.8894 1.0457
C -0.0397 0.7784 0.5447
C -2.2531 -2.0426 0.8056
H 0.1499 5.4781 0.3173
H -2.2849 -1.8789 1.8752
C 1.9312 2.1935 1.0572
H -0.0724 -2.1598 -1.7751
C -3.4279 -2.2980 0.1059
H 0.6616 -3.8367 1.0621
H 1.9488 -0.1043 2.2896
H 3.0131 3.4291 -0.3195
C -0.1585 3.3312 0.3815
H -3.0798 -2.4808 -3.9104
C -2.1263 -2.7093 -3.4380
H 1.1967 -0.5248 -0.6267
C -2.1808 -2.4572 -1.9571
C 0.9114 -0.4132 0.4255
H 2.0441 -2.8235 1.4676
C 2.6781 3.4689 0.7245
H 3.5470 3.5888 1.3671